**Computed tautomers (isolated molecules, 298.15 K, from a machine-learned potential, ±0.5 kcal/mol)**

tautomer A,tautomer B,ΔH (A to B) (kcal/mol),ΔG (A to B) (kcal/mol)
C=COC(CC=N)C(F)(F)F,C=COC(C=CN)C(F)(F)F,0.3,0.5